A relaxed molecule, calculated positions (Å). Atoms in the order of the SMILES, hydrogens last

12
C3H7NO
C 0.605 -0.166 1.354
C -0.051 0.303 0.090
N -0.491 1.473 -0.143
C -0.203 -0.714 -1.010
O -0.838 -0.187 -2.139
H 0.015 -0.959 1.812
H 0.713 0.648 2.065
H 1.590 -0.578 1.138
H -0.349 2.095 0.648
H -0.770 -1.567 -0.620
H 0.792 -1.088 -1.273
H -1.013 0.741 -1.921

Bonds of each atom but hydrogen, with their lengths:
C1: C2 1.499, H6 1.089, H7 1.086, H8 1.089
C2: C1 1.499, N3 1.272, C4 1.506
N3: C2 1.272, H9 1.016
C4: C2 1.506, O5 1.398, H10 1.096, H11 1.095
O5: C4 1.398, H12 0.969

Double bond: C2=N3

SMILES: CC(=N)CO